Geometry, computed (isolated molecules, Å, at the energy minimum)

24
C10H8N2O3S
N 2.8704 -1.4221 0.2748
H -0.8506 0.2627 -2.7214
H -2.4835 -0.1383 2.4487
S 1.9620 -0.0323 -2.6223
O 0.9037 -1.8531 -1.0181
H 2.8363 -2.2895 -1.6205
N -2.1231 2.9523 3.9970
O 2.2454 -0.5101 0.7732
H -1.2986 -1.2744 -1.9528
C -1.6867 -0.3012 0.4588
H -0.6280 3.3899 0.8829
C -1.9706 0.3649 1.6425
C 2.1884 -2.3009 -0.7496
H -1.9778 -1.3361 0.3431
H 2.1121 -3.2818 -0.2962
C -0.9234 2.3588 0.7573
C -0.6476 1.6832 -0.4208
C -1.5878 1.6978 1.7922
C -1.8815 2.3922 3.0126
C -1.0291 0.3517 -0.5803
H -0.1240 2.1890 -1.2212
C 0.7605 -0.7817 -1.8369
C -0.6866 -0.3774 -1.8594
O 4.0202 -1.7434 0.5164
SMILES: N#Cc1ccc(CC(=S)OC[N+](=O)[O-])cc1

22
C10H8BrNOS
O -2.1824 0.1321 0.4982
H 0.1752 -1.9693 -1.7564
H 2.1847 2.2766 -0.2111
H -2.2121 0.4138 -1.4777
C -0.1977 -0.0450 -0.8887
H -2.4167 -0.7711 3.6075
C 0.6132 -1.0329 -1.4393
Br -1.2467 1.3978 3.2841
C 1.9803 -0.8324 -1.5638
H -3.4214 0.3826 2.6652
C -2.4385 -0.0603 2.7933
S -1.3041 -2.1761 1.4535
C -1.6835 -0.2474 -0.7950
H -0.2556 1.9088 0.0004
C 0.3712 1.1482 -0.4450
H -1.9512 -1.2827 -0.9986
N 5.0974 0.7486 -1.3438
C 1.7373 1.3557 -0.5550
H 2.6141 -1.5974 -1.9875
C 2.5429 0.3649 -1.1202
C -1.9628 -0.6914 1.5219
C 3.9567 0.5769 -1.2421
SMILES: N#Cc1ccc(COC(=S)CBr)cc1

24
C10H8N2O3S
H 0.0965 0.0337 4.0552
C 1.4979 1.3363 1.2488
C 0.3795 -0.7430 0.7629
C -1.5329 -0.6853 -1.6205
C 0.0074 -0.8543 2.0998
O 0.0389 1.3861 -2.7171
H 2.0680 2.1945 0.9251
S -2.7129 -0.5845 -0.5144
C 1.5123 2.2255 3.5329
N -0.4011 0.5197 -3.4563
C 0.3850 0.1143 3.0177
H -0.8262 -2.4200 0.1703
N 1.8176 3.0402 4.2972
O 0.0897 0.1649 -4.5129
H -2.4501 0.6074 -3.0586
C 0.0022 -1.8247 -0.2098
C 1.1264 0.3556 0.3416
O -0.3531 -1.2841 -1.4950
C 1.1308 1.2136 2.5900
H 0.8500 -2.4683 -0.4320
H -1.8621 -0.9466 -3.7276
H 1.3990 0.4581 -0.6995
H -0.5924 -1.6945 2.4232
C -1.6706 -0.1446 -3.0208
SMILES: N#Cc1ccc(COC(=S)C[N+](=O)[O-])cc1